Computed electron affinities of radicals (isolated molecules, 298.15 K, ±2 kJ/mol):

radical: anion | electron affinity (kJ/mol)
C[N]c1cncc2cccnc12: C[N-]c1cncc2cccnc12 | 186.9
[CH2]S(=O)(=O)c1ncccc1C(=C)C: C=C(C)c1cccnc1S([CH2-])(=O)=O | 227.5
[CH2]S(=O)(=O)c1cccc(C(=O)CN)c1: [CH2-]S(=O)(=O)c1cccc(C(=O)CN)c1 | 255.6
CS(=O)(=O)c1cccc(C(=O)[CH]N)c1: CS(=O)(=O)c1cccc(C(=O)[CH-]N)c1 | 169.0
CS(=O)(=O)c1cccc(C(=O)C[NH])c1: CS(=O)(=O)c1cccc(C(=O)C[NH-])c1 | 190.0
O=C1OC(Cl)C[C]1CO: O=C1OC(Cl)C[C-]1CO | 236.6
[O]CC1CC(Cl)OC1=O: O=C1OC(Cl)CC1C[O-] | 263.1
CSC1CC[C](C(C)=O)C1CCO: CSC1CC[C-](C(C)=O)C1CCO | 213.0
[CH2]C(=O)C1CCC(SC)C1CCO: [CH2-]C(=O)C1CCC(SC)C1CCO | 237.2
CSC1CCC(C(C)=O)C1CC[O]: CSC1CCC(C(C)=O)C1CC[O-] | 238.6